Calculated reaction thermochemistry (gas phase, 298.15 K, machine-learned potential, ±0.8 kcal/mol)

| reaction | type | reaction enthalpy (kcal/mol) | Gibbs energy of reaction (kcal/mol) | log10 K |
| --- | --- | --- | --- | --- |
| CC(=O)Oc1cccnc1N(C)C + O (water) → CC(=O)O (acetic acid) + CN(C)c1ncccc1O | hydrolysis of the C(=O)-O bond | -4.4 | -5.6 | 4.1 |
| CC(=O)Oc1cccnc1N(C)C + O[N+](=O)[O-] (nitric acid) → CC(=O)Oc1ccc([N+](=O)[O-])nc1N(C)C + O (water) | nitration of the aromatic ring with nitric acid | -29.7 | -28.5 | 20.9 |
| CC(=O)Oc1cccnc1N(C)C + ClCl (chlorine) → CC(=O)Oc1cc(Cl)cnc1N(C)C + Cl (hydrogen chloride) | chlorination of the aromatic ring | -28.0 | -27.6 | 20.2 |
| CC(=O)Oc1cccnc1N(C)C + C (methane) → CC (ethane) + CN(C)c1ncccc1OC=O | exchange of groups with methane | 10.7 | 10.5 | -7.7 |
| CC(=O)Oc1cccnc1N(C)C + ClCl (chlorine) → CC(=O)Oc1cccnc1N(C)CCl + Cl (hydrogen chloride) | chlorination of a saturated carbon | -31.6 | -31.0 | 22.7 |
| CC(=O)Oc1cccnc1N(C)C + ClCl (chlorine) → CN(C)c1ncccc1OC(=O)CCl + Cl (hydrogen chloride) | chlorination of a saturated carbon | -22.7 | -21.6 | 15.9 |
| CC(=O)Oc1cccnc1N(C)C + ClCl (chlorine) → CC(=O)Oc1c(Cl)ccnc1N(C)C + Cl (hydrogen chloride) | chlorination of the aromatic ring | -28.4 | -27.9 | 20.4 |
| CC(=O)Oc1cccnc1N(C)C + O[N+](=O)[O-] (nitric acid) → CC(=O)Oc1cc([N+](=O)[O-])cnc1N(C)C + O (water) | nitration of the aromatic ring with nitric acid | -29.6 | -28.5 | 20.9 |